# Calculated proton affinities (isolated molecules, 298.15 K, ±2 kJ/mol)

## COc1ccc2ccc(S(C)(=O)=O)nc2c1

ion formed	atom	proton affinity (kJ/mol)
COc1ccc2ccc(S(C)(=O)=O)[nH+]c2c1	N	940.8
COc1ccc2ccc(S(C)(=O)=[OH+])nc2c1	O	868.1
C[OH+]c1ccc2ccc(S(C)(=O)=O)nc2c1	O	754.6

## COc1ccc2ccc(S)nc2c1

ion formed	atom	proton affinity (kJ/mol)
COc1ccc2ccc(S)[nH+]c2c1	N	956.1
COc1ccc2ccc([SH2+])nc2c1	S	802.5
C[OH+]c1ccc2ccc(S)nc2c1	O	781.2

## COc1ccc2ccc(SC)cc2n1

ion formed	atom	proton affinity (kJ/mol)
COc1ccc2ccc(SC)cc2[nH+]1	N	959.1
COc1ccc2ccc([SH+]C)cc2n1	S	848.6
C[OH+]c1ccc2ccc(SC)cc2n1	O	790.5

## COc1ccc2ccc(SC)nc2c1

ion formed	atom	proton affinity (kJ/mol)
COc1ccc2ccc(SC)[nH+]c2c1	N	968.3
COc1ccc2ccc([SH+]C)nc2c1	S	849.5
C[OH+]c1ccc2ccc(SC)nc2c1	O	787.8

## COc1ccc2ccc([N+](=O)[O-])nc2c1

ion formed	atom	proton affinity (kJ/mol)
COc1ccc2ccc([N+](=O)[O-])[nH+]c2c1	N	918.7
C[OH+]c1ccc2ccc([N+](=O)[O-])nc2c1	O	747.9

## COc1ccc2ccccc2n1

ion formed	atom	proton affinity (kJ/mol)
COc1ccc2ccccc2[nH+]1	N	950.7
C[OH+]c1ccc2ccccc2n1	O	786.8

## COc1ccc2cccnc2c1

ion formed	atom	proton affinity (kJ/mol)
COc1ccc2ccc[nH+]c2c1	N	968.6
C[OH+]c1ccc2cccnc2c1	O	781.2

## CS(=O)(=O)c1ccc2ccc(C(F)(F)F)nc2c1

ion formed	atom	proton affinity (kJ/mol)
CS(=O)(=O)c1ccc2ccc(C(F)(F)F)[nH+]c2c1	N	888.4
CS(=O)(=[OH+])c1ccc2ccc(C(F)(F)F)nc2c1	O	815.6